Acidities, computed (gas phase, 298.15 K, from a machine-learned potential, ±0.5 kcal/mol):

Nc1ccc(NO)cn1

ion formed: atom; deprotonation enthalpy (kcal/mol)
Nc1ccc([N-]O)cn1: N; 357.7
[NH-]c1ccc(NO)cn1: N; 358.1
Nc1ccc(N[O-])cn1: O; 361.4

Nc1ccc(NO)nc1

Nc1ccc([N-]O)nc1: N; 352.6
[NH-]c1ccc(NO)nc1: N; 358.6
Nc1ccc(N[O-])nc1: O; 359.8

Nc1ccc(S)c(S)c1

Nc1ccc(S)c([S-])c1: S; 331.9
Nc1ccc([S-])c(S)c1: S; 333.2
[NH-]c1ccc(S)c(S)c1: N; 356.1

Nc1cccc(F)c1O

Nc1cccc(F)c1[O-]: O; 344.4
[NH-]c1cccc(F)c1O: N; 354.6